Calculated bond dissociation enthalpy by substituent (isolated molecules, 298.15 K, from a machine-learned potential, ±0.02 eV):

{"substituent": "propargyl", "molecule": "C#CCC(C)(O)OC", "product": "C#CCC(C)(O)O[CH2] + [H]", "bond_dissociation_enthalpy_ev": 4.173}
{"substituent": "methyl", "molecule": "COC(C)(C)O", "product": "[CH2]OC(C)(C)O + [H]", "bond_dissociation_enthalpy_ev": 4.175}
{"substituent": "fluoromethyl", "molecule": "COC(C)(O)CF", "product": "[CH2]OC(C)(O)CF + [H]", "bond_dissociation_enthalpy_ev": 4.177}
{"substituent": "dimethylamino", "molecule": "COC(C)(O)N(C)C", "product": "[CH2]OC(C)(O)N(C)C + [H]", "bond_dissociation_enthalpy_ev": 4.187}
{"substituent": "methoxy", "molecule": "COC(C)(O)OC", "product": "[CH2]OC(C)(O)OC + [H]", "bond_dissociation_enthalpy_ev": 4.199}
{"substituent": "methoxycarbonyl", "molecule": "COC(=O)C(C)(O)OC", "product": "[CH2]OC(C)(O)C(=O)OC + [H]", "bond_dissociation_enthalpy_ev": 4.209}
{"substituent": "cyanomethyl", "molecule": "COC(C)(O)CC#N", "product": "[CH2]OC(C)(O)CC#N + [H]", "bond_dissociation_enthalpy_ev": 4.225}
{"substituent": "2-hydroxyethyl", "molecule": "COC(C)(O)CCO", "product": "[CH2]OC(C)(O)CCO + [H]", "bond_dissociation_enthalpy_ev": 4.283}